# Proton affinities of CSc1cccc(C(=O)CC(C)C)c1, computed (isolated molecules, 298.15 K, ±0.6 kcal/mol)

ion formed                   atom  proton affinity (kcal/mol)
CSc1cccc(C(=[OH+])CC(C)C)c1  O     209.2
C[SH+]c1cccc(C(=O)CC(C)C)c1  S     199.7